Conformers of O=S(=O)(Nc1ccccc1)C1COOC1, computed (isolated molecules, atoms numbered as in the SMILES, hydrogens last, ±0.1 kcal/mol)

{"conformer": "1", "shape": "O1-S2-N4-C5 173°; S2-N4-C5-C6 126°; O1-S2-C11-C12 48°", "relative_energy_kcal_per_mol": 0.00}
{"conformer": "2", "shape": "O1-S2-N4-C5 -60°; S2-N4-C5-C6 55°; O1-S2-C11-C12 -177°", "relative_energy_kcal_per_mol": 0.70}
{"conformer": "3", "shape": "O1-S2-N4-C5 -54°; S2-N4-C5-C6 -116°; O1-S2-C11-C12 -73°", "relative_energy_kcal_per_mol": 0.82}
{"conformer": "4", "shape": "O1-S2-N4-C5 24°; S2-N4-C5-C6 94°; O1-S2-C11-C12 70°", "relative_energy_kcal_per_mol": 2.54}